Isomers of C11H22N2, computed (isolated molecules, 298.15 K, ±0.01 eV):

isomer	relative enthalpy (eV)
CN(CN)[C@]12CCCC[C@H]1CCC2	0.000
CN(CN)[C@]12CCCC[C@@H]1CCC2	0.230